Relaxed molecules, calculated positions (Å). Atoms in the order of the SMILES, hydrogens last

30
C12H16ClN
C 1.161 -3.117 -0.484
C -0.147 -2.885 -0.363
C -1.189 -3.851 -0.841
C -0.609 -1.592 0.244
Cl -1.474 -1.941 1.802
C -1.519 -0.778 -0.661
C -1.856 0.610 -0.111
C -0.631 1.445 0.142
C -0.118 1.610 1.428
C 1.047 2.331 1.656
C 1.737 2.915 0.593
N 2.943 3.592 0.809
C 1.232 2.755 -0.699
C 0.068 2.032 -0.913
H 1.893 -2.404 -0.128
H 1.528 -4.025 -0.942
H -1.888 -4.089 -0.038
H -1.768 -3.430 -1.664
H -0.725 -4.772 -1.186
H 0.254 -0.999 0.538
H -2.438 -1.335 -0.849
H -0.996 -0.672 -1.616
H -2.506 1.113 -0.830
H -2.424 0.499 0.813
H -0.636 1.160 2.265
H 1.427 2.441 2.663
H 3.158 4.278 0.103
H 3.030 3.986 1.731
H 1.756 3.201 -1.536
H -0.307 1.926 -1.925

Bonds of each atom but hydrogen, with their lengths:
C1: C2 1.334, H15 1.082, H16 1.081
C2: C1 1.334, C3 1.499, C4 1.501
C3: C2 1.499, H17 1.091, H18 1.091, H19 1.087
C4: C2 1.501, Cl5 1.816, C6 1.520, H20 1.088
Cl5: C4 1.816
C6: C4 1.520, C7 1.531, H21 1.091, H22 1.094
C7: C6 1.531, C8 1.504, H23 1.092, H24 1.090
C8: C7 1.504, C9 1.394, C14 1.395
C9: C8 1.394, C10 1.389, H25 1.082
C10: C9 1.389, C11 1.395, H26 1.082
C11: C10 1.395, N12 1.400, C13 1.396
N12: C11 1.400, H27 1.008, H28 1.006
C13: C11 1.396, C14 1.387, H29 1.084
C14: C8 1.395, C13 1.387, H30 1.084

Double bond: C1=C2
Aromatic bonds: C8:C9, C8:C14, C9:C10, C10:C11, C11:C13, C13:C14

SMILES: C=C(C)[C@H](Cl)CCc1ccc(N)cc1

---

24
C11H10N2O
N -0.366 -0.814 -6.046
C -0.183 -0.679 -4.910
C 0.044 -0.513 -3.504
C 0.776 -1.465 -2.797
C 0.989 -1.293 -1.438
C 0.482 -0.181 -0.759
C 0.736 -0.062 0.681
C 0.252 0.877 1.504
C 0.539 0.916 2.971
C -0.659 0.609 3.864
N -1.563 -0.259 3.342
O -0.768 1.083 4.975
C -0.247 0.769 -1.487
C -0.466 0.608 -2.843
H 1.171 -2.329 -3.312
H 1.558 -2.032 -0.890
H 1.382 -0.827 1.101
H -0.402 1.652 1.121
H 0.896 1.897 3.281
H 1.314 0.190 3.223
H -2.354 -0.518 3.902
H -1.464 -0.621 2.413
H -0.640 1.646 -0.994
H -1.026 1.345 -3.398

Bonds of each atom but hydrogen, with their lengths:
N1: C2 1.159
C2: N1 1.159, C3 1.434
C3: C2 1.434, C4 1.394, C14 1.398
C4: C3 1.394, C5 1.386, H15 1.081
C5: C4 1.386, C6 1.398, H16 1.082
C6: C5 1.398, C7 1.467, C13 1.401
C7: C6 1.467, C8 1.339, H17 1.086
C8: C7 1.339, C9 1.495, H18 1.084
C9: C8 1.495, C10 1.525, H19 1.089, H20 1.091
C10: C9 1.525, N11 1.358, O12 1.213
N11: C10 1.358, H21 1.003, H22 1.002
O12: C10 1.213
C13: C6 1.401, C14 1.383, H23 1.080
C14: C3 1.398, C13 1.383, H24 1.079

Double bonds: C7=C8, C10=O12
Triple bond: N1#C2
Aromatic bonds: C3:C4, C3:C14, C4:C5, C5:C6, C6:C13, C13:C14

SMILES: N#Cc1ccc(/C=C/CC(N)=O)cc1